Conformers (calculated, gas phase, atoms numbered as in the SMILES, hydrogens last, machine-learned potential, ±0.1 kcal/mol):

N#CBCc1ccc([N+](=O)[O-])cc1

{"conformer": "1", "shape": "C2-B3-C4-C5 89°; B3-C4-C5-C6 88°; C7-C8-N9-O10 0°", "relative_energy_kcal_per_mol": 0.00}
{"conformer": "2", "shape": "C2-B3-C4-C5 0°; B3-C4-C5-C6 88°; C7-C8-N9-O10 0°", "relative_energy_kcal_per_mol": 0.84}
{"conformer": "3", "shape": "C2-B3-C4-C5 165°; B3-C4-C5-C6 67°; C7-C8-N9-O10 179°", "relative_energy_kcal_per_mol": 0.91}
{"conformer": "4", "shape": "C2-B3-C4-C5 -180°; B3-C4-C5-C6 89°; C7-C8-N9-O10 180°", "relative_energy_kcal_per_mol": 1.05}

N#CCBBr

{"conformer": "1", "shape": "C2-C3-B4-Br5 0°", "relative_energy_kcal_per_mol": 0.00}
{"conformer": "2", "shape": "C2-C3-B4-Br5 -180°", "relative_energy_kcal_per_mol": 0.18}